## Bond dissociation enthalpies (computed, isolated molecules, 298.15 K, from a machine-learned potential, ±0.02 eV)

### COCC(=O)Nc1cccc([N+](=O)[O-])c1

| bond | radicals formed | bond dissociation enthalpy (eV) |
| --- | --- | --- |
| C-O | [CH3] + [O]CC(=O)Nc1cccc([N+](=O)[O-])c1 | 3.663 |
| C-O | C[O] + [CH2]C(=O)Nc1cccc([N+](=O)[O-])c1 | 3.611 |
| C-C | [CH2]OC + O=[C]Nc1cccc([N+](=O)[O-])c1 | 3.755 |
| C-N | COC[C]=O + [NH]c1cccc([N+](=O)[O-])c1 | 3.820 |
| C-N | COCC([NH])=O + O=[N+]([O-])c1c[c]ccc1 | 4.987 |
| C-H | [CH2]OCC(=O)Nc1cccc([N+](=O)[O-])c1 + [H] | 4.234 |
| C-H | CO[CH]C(=O)Nc1cccc([N+](=O)[O-])c1 + [H] | 3.841 |
| N-H | COCC(=O)[N]c1cccc([N+](=O)[O-])c1 + [H] | 4.448 |
| C-H | COCC(=O)Nc1[c]ccc([N+](=O)[O-])c1 + [H] | 4.940 |
| C-H | COCC(=O)Nc1c[c]cc([N+](=O)[O-])c1 + [H] | 4.916 |
| C-H | COCC(=O)Nc1cc[c]c([N+](=O)[O-])c1 + [H] | 5.040 |
| C-H | COCC(=O)Nc1[c]c([N+](=O)[O-])ccc1 + [H] | 5.037 |
| C-N | COCC(=O)Nc1c[c]ccc1 + O=[N+][O-] | 3.194 |

### CC(C)(C)CNc1cccc(CN)c1

| bond | radicals formed | bond dissociation enthalpy (eV) |
| --- | --- | --- |
| C-C | [CH3] + C[C](C)CNc1cccc(CN)c1 | 3.771 |
| C-C | C[C](C)C + [CH2]Nc1cccc(CN)c1 | 3.368 |
| C-N | [CH2]C(C)(C)C + [NH]c1cccc(CN)c1 | 3.170 |
| C-N | CC(C)(C)C[NH] + NCc1c[c]ccc1 | 4.308 |
| C-C | CC(C)(C)CNc1c[c]ccc1 + [CH2]N | 4.113 |
| C-N | [CH2]c1cccc(NCC(C)(C)C)c1 + [NH2] | 3.169 |
| C-H | [CH2]C(C)(C)CNc1cccc(CN)c1 + [H] | 4.391 |
| C-H | CC(C)(C)[CH]Nc1cccc(CN)c1 + [H] | 3.948 |
| N-H | CC(C)(C)C[N]c1cccc(CN)c1 + [H] | 3.756 |
| C-H | CC(C)(C)CNc1[c]ccc(CN)c1 + [H] | 4.873 |
| C-H | CC(C)(C)CNc1c[c]cc(CN)c1 + [H] | 4.863 |
| C-H | CC(C)(C)CNc1cc[c]c(CN)c1 + [H] | 4.919 |
| C-H | CC(C)(C)CNc1cccc([CH]N)c1 + [H] | 3.517 |
| N-H | CC(C)(C)CNc1cccc(C[NH])c1 + [H] | 4.342 |
| C-H | CC(C)(C)CNc1[c]c(CN)ccc1 + [H] | 4.862 |

### NCc1n[nH]nc1NN

| bond | radicals formed | bond dissociation enthalpy (eV) |
| --- | --- | --- |
| C-N | [NH2] + [CH2]c1n[nH]nc1NN | 3.319 |
| C-C | [CH2]N + NNc1[c]n[nH]n1 | 4.626 |
| C-N | NCc1[c]n[nH]n1 + [NH]N | 4.064 |
| N-N | [NH]c1n[nH]nc1CN + [NH2] | 2.430 |
| N-H | [NH]Cc1n[nH]nc1NN + [H] | 4.373 |
| C-H | N[CH]c1n[nH]nc1NN + [H] | 3.807 |
| N-H | NCC1=N[N]N=C1NN + [H] | 3.906 |
| N-H | NCc1n[nH]nc1[N]N + [H] | 3.335 |
| N-H | [NH]Nc1n[nH]nc1CN + [H] | 3.526 |

### Fc1c[nH]nn1

| bond | radicals formed | bond dissociation enthalpy (eV) |
| --- | --- | --- |
| C-F | [F] + [c]1c[nH]nn1 | 5.593 |
| C-H | Fc1[c][nH]nn1 + [H] | 5.335 |
| N-H | FC1=C[N]N=N1 + [H] | 4.497 |

### COC(=N)CS(C)=O

| bond | radicals formed | bond dissociation enthalpy (eV) |
| --- | --- | --- |
| C-O | [CH3] + CS(=O)CC(=N)[O] | 3.360 |
| C-O | C[O] + CS(=O)C[C]=N | 4.246 |
| C-C | CO[C]=N + [CH2]S(C)=O | 4.075 |
| C-S | [CH2]C(=N)OC + C[S]=O | 2.067 |
| C-S | COC(=N)C[S]=O + [CH3] | 2.420 |
| C-H | [CH2]OC(=N)CS(C)=O + [H] | 4.299 |
| N-H | COC(=[N])CS(C)=O + [H] | 4.343 |
| C-H | COC(=N)[CH]S(C)=O + [H] | 4.104 |
| C-H | [CH2]S(=O)CC(=N)OC + [H] | 4.432 |

### CC(C)(C)C1CN([N+](=O)[O-])CCO1

| bond | radicals formed | bond dissociation enthalpy (eV) |
| --- | --- | --- |
| C-C | [CH3] + C[C](C)C1CN([N+](=O)[O-])CCO1 | 3.788 |
| C-C | C[C](C)C + O=[N+]([O-])N1C[CH]OCC1 | 3.728 |
| C-H | [CH2]C(C)(C)C1CN([N+](=O)[O-])CCO1 + [H] | 4.425 |
| C-H | CC(C)(C)[C]1CN([N+](=O)[O-])CCO1 + [H] | 4.176 |
| C-H | CC(C)(C)C1[CH]N([N+](=O)[O-])CCO1 + [H] | 4.055 |
| C-H | CC(C)(C)C1CN([N+](=O)[O-])[CH]CO1 + [H] | 4.085 |
| C-H | CC(C)(C)C1CN([N+](=O)[O-])C[CH]O1 + [H] | 4.245 |
| N-N | CC(C)(C)C1C[N]CCO1 + O=[N+][O-] | 2.074 |